**Calculated conformers (isolated molecules, atoms numbered as in the SMILES, hydrogens last, from a machine-learned potential, ±0.4 kJ/mol)**

**NCCN(C=O)CBr**

conformer: shape | ΔE (kJ/mol)
- 1: H9-N1-C2-C3 -163°; N1-C2-C3-N4 -57°; C2-C3-N4-C5 -87°; C3-N4-C5-O6 7°; C3-N4-C7-Br8 75° | 0.0
- 2: H9-N1-C2-C3 72°; N1-C2-C3-N4 -54°; C2-C3-N4-C5 97°; C3-N4-C5-O6 2°; C3-N4-C7-Br8 86° | 1.5
- 3: H9-N1-C2-C3 54°; N1-C2-C3-N4 52°; C2-C3-N4-C5 -101°; C3-N4-C5-O6 2°; C3-N4-C7-Br8 76° | 1.9
- 4: H9-N1-C2-C3 71°; N1-C2-C3-N4 -180°; C2-C3-N4-C5 90°; C3-N4-C5-O6 -6°; C3-N4-C7-Br8 -75° | 4.3
- 5: H9-N1-C2-C3 -58°; N1-C2-C3-N4 -180°; C2-C3-N4-C5 95°; C3-N4-C5-O6 -5°; C3-N4-C7-Br8 -75° | 4.6

17
NCCN(C=O)CBr conformer 1, 0.0 kJ/mol
N -0.02 1.35 -1.57
C 1.14 0.60 -1.09
C 0.68 -0.67 -0.39
N -0.24 -0.38 0.70
C 0.27 -0.10 1.94
O 1.45 0.03 2.18
C -1.61 -0.63 0.54
Br -2.06 -2.57 0.63
H 0.27 2.03 -2.27
H -0.42 1.89 -0.81
H 1.75 0.31 -1.95
H 1.78 1.17 -0.41
H 0.15 -1.31 -1.10
H 1.54 -1.21 0.01
H -0.52 0.00 2.71
H -2.19 -0.18 1.33
H -1.96 -0.32 -0.44

17
NCCN(C=O)CBr conformer 2, 1.5 kJ/mol
N 0.82 -0.32 1.94
C 1.29 -0.81 0.66
C 0.98 0.08 -0.54
N -0.43 0.43 -0.68
C -0.88 1.63 -0.19
O -0.19 2.47 0.33
C -1.35 -0.50 -1.18
Br -2.10 -1.74 0.19
H -0.19 -0.39 1.99
H 1.06 0.66 2.05
H 0.87 -1.80 0.51
H 2.37 -0.93 0.70
H 1.52 1.03 -0.44
H 1.30 -0.40 -1.47
H -1.96 1.76 -0.35
H -0.89 -1.16 -1.91
H -2.23 -0.01 -1.59

17
NCCN(C=O)CBr conformer 3, 1.9 kJ/mol
N 1.78 1.02 0.07
C 1.27 0.16 -0.99
C 0.30 -0.86 -0.41
N -0.73 -0.25 0.40
C -0.64 -0.28 1.76
O 0.29 -0.77 2.37
C -1.84 0.36 -0.22
Br -3.16 -0.96 -0.92
H 2.18 0.46 0.82
H 2.50 1.63 -0.28
H 2.04 -0.40 -1.53
H 0.76 0.79 -1.72
H -0.17 -1.43 -1.21
H 0.84 -1.56 0.23
H -1.50 0.18 2.26
H -2.39 0.97 0.48
H -1.55 0.92 -1.10

17
NCCN(C=O)CBr conformer 4, 4.3 kJ/mol
N -0.16 -2.22 -1.57
C -0.38 -1.39 -0.39
C 0.33 -0.06 -0.59
N 0.15 0.82 0.56
C 1.06 0.77 1.58
O 1.96 -0.03 1.65
C -0.81 1.84 0.52
Br -0.26 3.39 -0.60
H 0.80 -2.52 -1.61
H -0.73 -3.05 -1.53
H -0.02 -1.84 0.55
H -1.45 -1.22 -0.28
H -0.06 0.44 -1.47
H 1.39 -0.22 -0.73
H 0.88 1.53 2.35
H -1.74 1.51 0.07
H -0.98 2.26 1.50

**NCCN(C=O)CC(N)=O**

- 1: H11-N1-C2-C3 -166°; N1-C2-C3-N4 -47°; C2-C3-N4-C5 95°; C3-N4-C5-O6 -4°; C3-N4-C7-C8 90°; hydrogen bond N9-H···N1 1.99 Å | 0.0
- 2: H11-N1-C2-C3 -86°; N1-C2-C3-N4 78°; C2-C3-N4-C5 121°; C3-N4-C5-O6 178°; C3-N4-C7-C8 104°; hydrogen bond N1-H···O10 2.04 Å; hydrogen bond N9-H···O6 1.99 Å | 2.8
- 3: H11-N1-C2-C3 95°; N1-C2-C3-N4 -58°; C2-C3-N4-C5 116°; C3-N4-C5-O6 -178°; C3-N4-C7-C8 98°; hydrogen bond N9-H···O6 2.01 Å | 2.9
- 4: H11-N1-C2-C3 -56°; N1-C2-C3-N4 -59°; C2-C3-N4-C5 103°; C3-N4-C5-O6 -170°; C3-N4-C7-C8 88°; hydrogen bond N9-H···O6 2.04 Å | 5.3
- 5: H11-N1-C2-C3 -57°; N1-C2-C3-N4 61°; C2-C3-N4-C5 -112°; C3-N4-C5-O6 -172°; C3-N4-C7-C8 87°; hydrogen bond N9-H···O6 2.10 Å | 10.7

**NCCN(C=O)CC1CCC1**

- 1: H12-N1-C2-C3 67°; N1-C2-C3-N4 -61°; C2-C3-N4-C5 109°; C3-N4-C5-O6 178°; C3-N4-C7-C8 107° | 0.0
- 2: H12-N1-C2-C3 71°; N1-C2-C3-N4 -176°; C2-C3-N4-C5 79°; C3-N4-C5-O6 -1°; C3-N4-C7-C8 68° | 0.2
- 3: H12-N1-C2-C3 -53°; N1-C2-C3-N4 -60°; C2-C3-N4-C5 100°; C3-N4-C5-O6 -1°; C3-N4-C7-C8 -73° | 1.1
- 4: H12-N1-C2-C3 -62°; N1-C2-C3-N4 -55°; C2-C3-N4-C5 121°; C3-N4-C5-O6 175°; C3-N4-C7-C8 90° | 1.3
- 5: H12-N1-C2-C3 -173°; N1-C2-C3-N4 -58°; C2-C3-N4-C5 -85°; C3-N4-C5-O6 180°; C3-N4-C7-C8 82° | 3.2